# Bonds broken and formed, computed (isolated molecules, 298.15 K, bond dissociation enthalpies in kJ/mol, ±1.7 kJ/mol)

BCC(F)F + [H][H] (hydrogen) → FCF + BC; broken C-C in BCC(F)F 367.9, H-H in [H][H] (hydrogen) 435.4; formed C-H in FCF 425.1, C-H in BC 395.8; ΔH 803.3 - 820.9 = -17.6 kJ/mol

BCCC#C + ClCl (chlorine) → Cl (hydrogen chloride) + BC(Cl)CC#C; broken H-C in BCCC#C 378.3, Cl-Cl in ClCl (chlorine) 242.0; formed H-Cl in Cl (hydrogen chloride) 431.1, C-Cl in BC(Cl)CC#C 317.5; ΔH 620.3 - 748.6 = -128.3 kJ/mol

BCCF + [H][H] (hydrogen) → BC + CF (fluoromethane); broken C-C in BCCF 349.9, H-H in [H][H] (hydrogen) 435.4; formed C-H in BC 395.8, C-H in CF (fluoromethane) 422.7; ΔH 785.3 - 818.5 = -33.2 kJ/mol

BCCN + ClCl (chlorine) → BCCCl + NCl; broken C-N in BCCN 353.8, Cl-Cl in ClCl (chlorine) 242.0; formed C-Cl in BCCCl 352.3, N-Cl in NCl 256.4; ΔH 595.8 - 608.7 = -12.9 kJ/mol